Bonds broken and formed (calculated, isolated molecules, 298.15 K, bond dissociation enthalpies in kJ/mol, ±2 kJ/mol)

NC(=O)c1cc(N)on1 + C → CC(N)=O + Nc1ccno1
Broken: C-C in NC(=O)c1cc(N)on1 442, C-H in C 438
Formed: C-C in CC(N)=O 367, C-H in Nc1ccno1 485
ΔH = 880 - 852 = 28 kJ/mol

c1nncc2c1CN2 + ClCl → ClC1Nc2cnncc21 + Cl
Broken: C-H in c1nncc2c1CN2 390, Cl-Cl in ClCl 242
Formed: C-Cl in ClC1Nc2cnncc21 319, H-Cl in Cl 431
ΔH = 632 - 750 = -118 kJ/mol

Cc1cnccc1CO + O → OO + Cc1ccncc1C
Broken: O-C in Cc1cnccc1CO 341, O-H in O 496
Formed: O-O in OO 210, C-H in Cc1ccncc1C 380
ΔH = 837 - 590 = 247 kJ/mol

[C-]#[N+]CC(F)F + OO → [C-]#[N+]CO + OC(F)F
Broken: C-C in [C-]#[N+]CC(F)F 362, O-O in OO 210
Formed: C-O in [C-]#[N+]CO 371, C-O in OC(F)F 468
ΔH = 572 - 839 = -267 kJ/mol

Cc1cocc1F + CCl → CCc1cocc1F + Cl
Broken: C-H in Cc1cocc1F 381, C-Cl in CCl 350
Formed: C-C in CCc1cocc1F 330, H-Cl in Cl 431
ΔH = 731 - 761 = -30 kJ/mol

Fc1cnnc(S)c1 + CCl → CS + Fc1cnnc(Cl)c1
Broken: S-C in Fc1cnnc(S)c1 361, C-Cl in CCl 350
Formed: S-C in CS 311, C-Cl in Fc1cnnc(Cl)c1 387
ΔH = 711 - 698 = 13 kJ/mol